**Bond strengths of C=CC=NCl, computed (gas phase, 298.15 K, some bonds left out, ±0.4 kcal/mol)**

bond,radicals formed,bond dissociation enthalpy (kcal/mol)
Cl-N,C=CC=[N] + [Cl],55.7
C-H,[CH]=CC=NCl + [H],112.1
C-H,C=[C]C=NCl + [H],103.7